## Calculated tautomers (isolated molecules, 298.15 K, machine-learned potential, ±3 kJ/mol)

tautomer A	tautomer B	ΔH (A to B) (kJ/mol)	ΔG (A to B) (kJ/mol)
C=Cc1cccc(C(O)=NCOC(=C)O)c1	C=Cc1cccc(C(=O)NCOC(C)=O)c1	-165.7	-169.6
C=Cc1cccc(C(O)=NCOC(C)=O)c1	C=Cc1cccc(C(=O)NCOC(C)=O)c1	-50.6	-53.8
C=Cc1cccc(C(=O)NCOC(=C)O)c1	C=Cc1cccc(C(=O)NCOC(C)=O)c1	-109.2	-114.4
C=Cc1cccc(C(O)=NCOC)c1	C=Cc1cccc(C(=O)NCOC)c1	-44.9	-46.1
C=Cc1cccc(C(O)=NCS(C)(=O)=O)c1	C=Cc1cccc(C(=O)NCS(C)(=O)=O)c1	-43.3	-45.7
C=Cc1cccc(C(O)=NCSC)c1	C=Cc1cccc(C(=O)NCSC)c1	-48.7	-49.0
C=Cc1cccc(C(=O)NC=[N+]([O-])O)c1	C=Cc1cccc(C(=O)NC[N+](=O)[O-])c1	-40.6	-38.8
C=Cc1cccc(C(O)=NC=[N+]([O-])O)c1	C=Cc1cccc(C(=O)NC[N+](=O)[O-])c1	-67.0	-69.5
C=Cc1cccc(C(O)=NC[N+](=O)[O-])c1	C=Cc1cccc(C(=O)NC[N+](=O)[O-])c1	-53.1	-55.5
C=Cc1cccc(C(O)=NCc2ccccc2)c1	C=Cc1cccc(C(=O)NCc2ccccc2)c1	-56.7	-57.3
C=C(O)CNC(=O)c1cccc(C(=O)O)c1	CC(=O)CNC(=O)c1cccc(C(=O)O)c1	-57.1	-60.8
CC(=O)CN=C(O)c1cccc(C(=O)O)c1	CC(=O)CNC(=O)c1cccc(C(=O)O)c1	-54.7	-60.7
CC(O)=CN=C(O)c1cccc(C(=O)O)c1	CC(=O)CNC(=O)c1cccc(C(=O)O)c1	-72.2	-76.7
C=C(O)CN=C(O)c1cccc(C(=O)O)c1	CC(=O)CNC(=O)c1cccc(C(=O)O)c1	-108.5	-114.9
C=C(O)CNC(=O)c1cccc(C(C)C)c1	CC(=O)CNC(=O)c1cccc(C(C)C)c1	-43.7	-51.2
C=C(O)CN=C(O)c1cccc(C(C)C)c1	CC(=O)CNC(=O)c1cccc(C(C)C)c1	-110.0	-116.3
CC(=O)CN=C(O)c1cccc(C(C)C)c1	CC(=O)CNC(=O)c1cccc(C(C)C)c1	-56.0	-61.8
CC(O)=CN=C(O)c1cccc(C(C)C)c1	CC(=O)CNC(=O)c1cccc(C(C)C)c1	-75.3	-79.9